Acidities (computed, isolated molecules, 298.15 K, from a machine-learned potential, ±0.5 kcal/mol)

CC(=O)NCNC(=O)CN(C)C

ion formed: atom | deprotonation enthalpy (kcal/mol)
CC(=O)NC[N-]C(=O)CN(C)C: N | 351.4
CC(=O)[N-]CNC(=O)CN(C)C: N | 352.6
CC(=O)NCNC(=O)[CH-]N(C)C: C | 366.7
[CH2-]C(=O)NCNC(=O)CN(C)C: C | 370.0

N#CCCCCC(=O)N=[N+]=[N-]

N#CCCC[CH-]C(=O)N=[N+]=[N-]: C | 345.4
N#C[CH-]CCCC(=O)N=[N+]=[N-]: C | 368.2

O=CCC(=O)Nc1cccc([N+](=O)[O-])c1

O=C[CH-]C(=O)Nc1cccc([N+](=O)[O-])c1: C | 322.2
O=CCC(=O)[N-]c1cccc([N+](=O)[O-])c1: N | 331.4